Bond dissociation enthalpies, calculated (isolated molecules, 298.15 K, ±0.02 eV):

CC(C)(C)CC=NCc1ccccc1:

bond,radicals formed,bond dissociation enthalpy (eV)
C-C,methyl radical ([CH3]) + C[C](C)CC=NCc1ccccc1,3.787
C-C,tert-butyl radical (C[C](C)C) + [CH2]C=NCc1ccccc1,3.297
C-C,[CH2]C(C)(C)C + [CH]=NCc1ccccc1,3.951
C-N,CC(C)(C)CC=[N] + benzyl radical ([CH2]c1ccccc1),2.700
C-C,[CH2]N=CCC(C)(C)C + phenyl radical ([c]1ccccc1),3.932
C-H,[CH2]C(C)(C)CC=NCc1ccccc1 + hydrogen atom ([H]),4.424
C-H,CC(C)(C)[CH]C=NCc1ccccc1 + hydrogen atom ([H]),3.863
C-H,CC(C)(C)C[C]=NCc1ccccc1 + hydrogen atom ([H]),4.179
C-H,CC(C)(C)CC=N[CH]c1ccccc1 + hydrogen atom ([H]),3.355
C-H,CC(C)(C)CC=NCc1[c]cccc1 + hydrogen atom ([H]),4.878
C-H,CC(C)(C)CC=NCc1c[c]ccc1 + hydrogen atom ([H]),4.874
C-H,CC(C)(C)CC=NCc1cc[c]cc1 + hydrogen atom ([H]),4.890

CC(C)(C)CN=CCBr:

bond,radicals formed,bond dissociation enthalpy (eV)
C-C,methyl radical ([CH3]) + C[C](C)CN=CCBr,3.826
C-C,tert-butyl radical (C[C](C)C) + [CH2]N=CCBr,3.280
C-N,[CH2]C(C)(C)C + [N]=CCBr,3.413
C-C,[CH]=NCC(C)(C)C + [CH2]Br,3.877
C-Br,[CH2]C=NCC(C)(C)C + bromine atom ([Br]),2.560
C-H,[CH2]C(C)(C)CN=CCBr + hydrogen atom ([H]),4.448
C-H,CC(C)(C)[CH]N=CCBr + hydrogen atom ([H]),3.730
C-H,CC(C)(C)CN=[C]CBr + hydrogen atom ([H]),4.286
C-H,CC(C)(C)CN=C[CH]Br + hydrogen atom ([H]),3.850

CC(C)(C)CN=CCC#N:

bond,radicals formed,bond dissociation enthalpy (eV)
C-C,methyl radical ([CH3]) + C[C](C)CN=CCC#N,3.827
C-C,tert-butyl radical (C[C](C)C) + [CH2]N=CCC#N,3.322
C-N,[CH2]C(C)(C)C + [N]=CCC#N,3.426
C-C,[CH]=NCC(C)(C)C + [CH2]C#N,3.554
C-C,[CH2]C=NCC(C)(C)C + [C]#N,4.683
C-H,[CH2]C(C)(C)CN=CCC#N + hydrogen atom ([H]),4.448
C-H,CC(C)(C)[CH]N=CCC#N + hydrogen atom ([H]),3.769
C-H,CC(C)(C)CN=[C]CC#N + hydrogen atom ([H]),4.272
C-H,CC(C)(C)CN=C[CH]C#N + hydrogen atom ([H]),3.659

CC(C)(C)CN=CCC(N)=O:

bond,radicals formed,bond dissociation enthalpy (eV)
C-C,methyl radical ([CH3]) + C[C](C)CN=CCC(N)=O,3.848
C-C,tert-butyl radical (C[C](C)C) + [CH2]N=CCC(N)=O,3.332
C-N,[CH2]C(C)(C)C + [N]=CCC(N)=O,3.432
C-C,[CH]=NCC(C)(C)C + [CH2]C(N)=O,3.832
C-C,[CH2]C=NCC(C)(C)C + N[C]=O,3.366
C-N,CC(C)(C)CN=CC[C]=O + amino radical ([NH2]),4.376
C-H,[CH2]C(C)(C)CN=CCC(N)=O + hydrogen atom ([H]),4.449
C-H,CC(C)(C)[CH]N=CCC(N)=O + hydrogen atom ([H]),3.779
C-H,CC(C)(C)CN=[C]CC(N)=O + hydrogen atom ([H]),4.202
C-H,CC(C)(C)CN=C[CH]C(N)=O + hydrogen atom ([H]),3.717
N-H,CC(C)(C)CN=CCC([NH])=O + hydrogen atom ([H]),4.955

CC(C)(C)CN=CCC1CC1:

bond,radicals formed,bond dissociation enthalpy (eV)
C-C,methyl radical ([CH3]) + C[C](C)CN=CCC1CC1,3.829
C-C,tert-butyl radical (C[C](C)C) + [CH2]N=CCC1CC1,3.321
C-N,[CH2]C(C)(C)C + [N]=CCC1CC1,3.316
C-C,[CH]=NCC(C)(C)C + [CH2]C1CC1,3.783
C-C,[CH2]C=NCC(C)(C)C + [CH]1CC1,3.787
C-H,[CH2]C(C)(C)CN=CCC1CC1 + hydrogen atom ([H]),4.445
C-H,CC(C)(C)[CH]N=CCC1CC1 + hydrogen atom ([H]),3.803
C-H,CC(C)(C)CN=[C]CC1CC1 + hydrogen atom ([H]),4.197
C-H,CC(C)(C)CN=C[CH]C1CC1 + hydrogen atom ([H]),3.677
C-H,CC(C)(C)CN=CC[C]1CC1 + hydrogen atom ([H]),4.616
C-H,CC(C)(C)CN=CCC1[CH]C1 + hydrogen atom ([H]),4.723

CC(C)(C)CN=CCC=O:

bond,radicals formed,bond dissociation enthalpy (eV)
C-C,methyl radical ([CH3]) + C[C](C)CN=CCC=O,3.840
C-C,tert-butyl radical (C[C](C)C) + [CH2]N=CCC=O,3.320
C-N,[CH2]C(C)(C)C + [N]=CCC=O,3.358
C-C,[CH]=NCC(C)(C)C + [CH2]C=O,3.572
C-C,[CH2]C=NCC(C)(C)C + formyl radical ([CH]=O),3.103
C-H,[CH2]C(C)(C)CN=CCC=O + hydrogen atom ([H]),4.458
C-H,CC(C)(C)[CH]N=CCC=O + hydrogen atom ([H]),3.783
C-H,CC(C)(C)CN=[C]CC=O + hydrogen atom ([H]),4.192
C-H,CC(C)(C)CN=C[CH]C=O + hydrogen atom ([H]),3.644
C-H,CC(C)(C)CN=CC[C]=O + hydrogen atom ([H]),3.870

CC(C)(C)CN=CCCN:

bond,radicals formed,bond dissociation enthalpy (eV)
C-C,methyl radical ([CH3]) + C[C](C)CN=CCCN,3.854
C-C,tert-butyl radical (C[C](C)C) + [CH2]N=CCCN,3.341
C-N,[CH2]C(C)(C)C + [N]=CCCN,3.350
C-C,[CH]=NCC(C)(C)C + [CH2]CN,3.987
C-C,[CH2]C=NCC(C)(C)C + [CH2]N,3.156
C-N,[CH2]CC=NCC(C)(C)C + amino radical ([NH2]),3.783
C-H,[CH2]C(C)(C)CN=CCCN + hydrogen atom ([H]),4.450
C-H,CC(C)(C)[CH]N=CCCN + hydrogen atom ([H]),3.815
C-H,CC(C)(C)CN=[C]CCN + hydrogen atom ([H]),4.201
C-H,CC(C)(C)CN=C[CH]CN + hydrogen atom ([H]),3.866
C-H,CC(C)(C)CN=CC[CH]N + hydrogen atom ([H]),3.995
N-H,CC(C)(C)CN=CCC[NH] + hydrogen atom ([H]),4.376

CC(C)(C)CN=CCS(C)(=O)=O:

bond,radicals formed,bond dissociation enthalpy (eV)
C-C,methyl radical ([CH3]) + C[C](C)CN=CCS(C)(=O)=O,3.805
C-C,tert-butyl radical (C[C](C)C) + [CH2]N=CCS(C)(=O)=O,3.284
C-N,[CH2]C(C)(C)C + CS(=O)(=O)CC=[N],3.417
C-C,[CH]=NCC(C)(C)C + [CH2]S(C)(=O)=O,4.046
C-S,[CH2]C=NCC(C)(C)C + C[S](=O)=O,2.646
C-S,CC(C)(C)CN=CC[S](=O)=O + methyl radical ([CH3]),3.165
C-H,[CH2]C(C)(C)CN=CCS(C)(=O)=O + hydrogen atom ([H]),4.450
C-H,CC(C)(C)[CH]N=CCS(C)(=O)=O + hydrogen atom ([H]),3.735
C-H,CC(C)(C)CN=[C]CS(C)(=O)=O + hydrogen atom ([H]),4.222
C-H,CC(C)(C)CN=C[CH]S(C)(=O)=O + hydrogen atom ([H]),4.014
C-H,[CH2]S(=O)(=O)CC=NCC(C)(C)C + hydrogen atom ([H]),4.524